## Calculated geometry (gas phase, Å, at the energy minimum)

### C=C/C=C/C=C\C=C/c1ccccc1, C14H14

Rotational constants (GHz): 2.954, 0.199, 0.190

28
C=C/C=C/C=C\C=C/c1ccccc1 C14H14
H 1.717 -1.170 1.260
H -0.447 -0.457 1.157
C -2.780 -1.023 -2.703
C 1.415 1.399 0.361
C 2.948 1.472 3.791
C -1.774 -0.439 -2.019
C 2.558 -0.826 3.202
H 1.923 2.256 -0.065
C 0.363 0.903 -0.322
C -4.057 -1.331 -4.782
H -2.153 -1.440 -0.153
C -1.509 -0.707 -0.625
C -0.537 -0.139 0.127
C 2.433 1.870 2.564
H -2.397 -0.058 -4.601
H -4.726 -2.034 -4.305
C 2.034 -0.426 1.978
H 2.623 -1.879 3.436
C 1.949 0.930 1.647
C 3.008 0.120 4.115
H -3.430 -1.728 -2.193
H 3.306 2.214 4.490
H -4.228 -1.106 -5.823
H -1.133 0.258 -2.546
H 0.138 1.372 -1.271
C -3.054 -0.761 -4.099
H 3.417 -0.193 5.066
H 2.392 2.922 2.312

### C=C/C=C/C=C/C=C/c1cccs1, C12H12S

Rotational constants (GHz): 3.842, 0.169, 0.162

25
C=C/C=C/C=C/C=C/c1cccs1 C12H12S
S 2.130 2.619 2.397
H -1.435 -2.225 -1.776
H -1.565 0.712 -0.771
H -3.413 0.063 -2.259
C -1.853 -1.227 -1.688
C -3.711 -1.881 -3.172
H 0.281 1.367 0.704
H 4.248 -0.268 2.728
C 3.775 0.701 2.776
H -5.350 -2.321 -4.434
H -3.291 -2.877 -3.251
H 3.625 3.875 3.856
C 3.486 2.908 3.405
H 5.180 1.774 4.108
H 2.273 -0.915 1.172
C -2.995 -0.935 -2.345
C 0.003 -0.572 -0.207
C -1.143 -0.285 -0.863
C 2.608 0.986 2.106
C 1.855 0.081 1.267
C 4.277 1.801 3.519
C -4.843 -1.587 -3.827
H 0.427 -1.568 -0.297
C 0.710 0.373 0.616
H -5.281 -0.600 -3.765